Relaxed molecules: computed positions (Å); atoms in no particular order

21
C8H9FO2S
H -1.52 1.41 0.98
H 0.10 -1.84 -2.23
H -0.65 -1.88 -0.59
O -1.57 0.13 -3.32
C 1.11 0.12 2.69
C 1.54 0.12 0.31
H -0.79 0.91 3.29
F 3.13 -0.69 1.82
C 1.92 -0.15 1.61
H -0.60 1.97 -1.42
H 0.67 0.90 -2.04
H 1.46 -0.11 3.69
C -0.14 0.69 2.46
S -1.45 -0.09 -1.91
C -0.15 0.98 -1.32
C -0.55 0.98 1.16
H -1.59 -2.39 -2.03
C -0.82 -1.72 -1.66
H 2.21 -0.10 -0.50
C 0.29 0.70 0.08
O -2.59 0.08 -1.06

SMILES: CS(=O)(=O)Cc1cccc(F)c1

29
C12H13NO2S
N -3.48 -2.92 -3.27
H 1.21 0.17 -2.92
O 1.56 0.70 3.18
H -0.29 -1.62 -3.72
C 1.58 -0.11 2.04
C 0.22 0.08 -2.51
C 1.94 0.65 0.77
O 0.47 2.45 1.33
H 0.24 3.04 -1.08
H 2.33 -0.88 2.22
H -0.03 -1.16 4.13
H -3.34 -0.24 -1.05
C 0.99 1.79 0.46
C -0.62 -0.92 -2.96
H -1.83 1.54 -0.24
C -2.35 -0.14 -1.46
C -0.09 -1.86 3.31
H -1.05 -2.37 3.33
C -1.91 -1.04 -2.43
H 2.93 1.10 0.91
C -1.50 0.86 -1.01
H 1.02 1.47 2.95
H 2.00 -0.03 -0.08
S -0.01 -0.97 1.74
C -2.78 -2.08 -2.90
C 0.70 2.06 -1.01
H 1.64 2.06 -1.57
C -0.21 0.98 -1.54
H 0.70 -2.60 3.38

SMILES: CS[C@H](O)CC(=O)Cc1ccc(C#N)cc1

25
C7H11F3O4
F 3.83 0.14 -1.30
H -0.51 1.72 1.93
C -0.41 -0.21 0.22
H -1.74 0.53 -2.23
F 3.58 0.46 0.82
C -0.14 2.03 0.95
H -1.20 -0.92 -3.14
O -1.15 -0.63 1.33
C 3.18 -0.27 -0.23
H -2.84 0.50 0.87
O 1.86 -0.14 -0.46
C -2.56 -0.51 1.16
C -0.79 -0.99 -1.07
H 0.95 2.10 0.98
H -0.56 3.00 0.70
H -2.99 -0.74 2.13
H 1.07 -1.68 0.70
F 3.53 -1.53 0.03
H 1.29 -0.12 1.54
H -2.92 -1.22 0.42
C -0.96 -0.22 -2.34
H -0.04 0.32 -2.56
O -0.57 1.14 -0.07
O -0.92 -2.19 -0.99
C 1.02 -0.59 0.60

SMILES: COC(COC(F)(F)F)(OC)C(C)=O

21
C8H9NO3
H 0.20 1.69 2.42
O -1.86 2.39 0.75
H -1.14 -0.23 1.62
C 1.50 1.75 0.78
O -0.13 -1.91 0.23
H 2.84 2.88 -0.65
H 0.84 -0.31 -0.62
N -1.80 0.87 -0.98
H 0.05 -2.86 -1.62
H 1.58 -2.48 -0.79
C 2.21 2.35 0.01
C -1.46 1.36 0.27
C 0.55 -2.80 -0.65
C -1.17 -0.31 -1.32
H -2.48 1.32 -1.57
C -0.53 0.35 0.92
O -1.40 -0.97 -2.30
C 0.62 1.01 1.68
H 0.54 -3.77 -0.17
C -0.14 -0.59 -0.22
H 1.18 0.24 2.20

SMILES: C#CC[C@H]1C(=O)NC(=O)[C@@H]1OC

15
C3H4N2O6
O 0.23 -0.37 -3.31
H -1.39 1.48 -2.92
O 1.34 0.34 2.30
O 0.38 0.34 4.27
O -0.51 0.93 0.65
O 1.29 -0.37 1.09
N 0.33 -0.24 3.24
H 1.24 -1.13 -1.15
H -1.35 1.33 -1.18
C 0.25 -0.71 -0.97
H -0.43 -1.55 -0.81
C -0.19 0.00 -2.24
C 0.25 0.08 0.30
N -1.10 0.99 -2.09
O -0.33 -1.13 2.82

SMILES: NC(=O)CC(=O)OO[N+](=O)[O-]

30
C13H14O3
H 0.21 0.40 -3.81
H 2.11 -1.26 2.68
C 0.19 -0.18 -2.90
H 2.18 2.25 3.85
C 1.40 -0.59 2.21
C -2.30 -0.20 -2.64
C -1.05 -0.69 -0.69
H 2.36 -0.56 -3.02
H -2.23 -1.12 -3.22
H -0.77 -1.73 -0.93
H 2.98 0.68 3.96
C -2.55 -0.72 -0.43
C 0.66 -1.04 1.12
H -0.92 1.19 -1.73
O -3.11 -0.96 0.60
C -0.96 0.13 -1.98
C 2.01 1.18 3.90
C 0.31 1.53 2.07
H -2.68 0.60 -3.27
O -3.22 -0.40 -1.57
C 1.46 -0.74 -2.44
H -1.16 1.74 0.53
H 0.80 -2.05 0.76
C -0.26 -0.21 0.49
H 1.60 -0.95 -1.39
C -0.43 1.08 0.98
O 0.49 -1.57 -3.10
H 0.16 2.53 2.44
C 1.24 0.70 2.70
H 1.47 0.96 4.82

SMILES: Cc1ccc([C@H]2C(=O)OC[C@@H]2[C@H]2CO2)cc1

26
C12H12Cl2
H -3.03 1.02 -1.44
H -4.10 -0.39 -1.46
C 1.17 0.73 0.80
H 0.86 -2.05 2.74
C 1.30 -1.17 2.30
C -2.01 -0.87 -1.49
H -2.10 -1.90 -1.17
H -0.80 1.85 -1.81
H -1.00 -1.48 -3.37
Cl -3.31 0.08 0.69
C -3.16 0.00 -1.09
H -0.40 -0.70 1.10
Cl 3.45 -1.71 3.85
C -1.32 -0.63 -2.80
H 2.88 2.02 0.82
C 3.15 0.38 2.16
C 0.60 -0.42 1.37
H -1.65 0.22 -3.38
H 0.62 2.62 -0.12
C -0.34 1.11 -1.17
C 0.46 1.55 -0.19
C 2.58 -0.77 2.68
C -0.60 -0.31 -1.51
C 2.44 1.13 1.23
H 4.14 0.68 2.48
H 0.16 -1.00 -1.20

SMILES: ClC[C@H]1C[C@H]1/C=C\c1ccc(Cl)cc1

20
C8H10SSi
S -1.56 1.85 -1.66
C -0.71 1.21 -0.41
H 2.91 -2.68 -1.16
H 2.18 -1.27 -3.06
C 1.77 -1.11 -2.08
C 0.29 0.14 -0.61
C -0.96 1.68 0.98
C 1.66 -1.67 0.26
H -1.25 2.73 0.95
Si -2.42 0.79 1.79
H 0.33 -0.51 1.45
H -3.63 1.01 0.98
H -2.14 -0.66 1.88
C 0.73 -0.66 0.46
H -2.60 1.33 3.15
H 1.97 -2.28 1.09
C 2.18 -1.90 -1.01
H -0.08 1.58 1.62
H 0.50 0.51 -2.71
C 0.83 -0.11 -1.88

SMILES: [SiH3]CC(=S)c1ccccc1